# Computed conformers (gas phase, atoms numbered as in the SMILES, hydrogens last, from a machine-learned potential, ±0.1 kcal/mol)

## CC(C)[N@]1C[C@H]1C(C)(C)C

conformer: shape | relative energy (kcal/mol)
1: C1-C2-N4-C5 153°; C5-C6-C7-C8 147° | 0.00
2: C1-C2-N4-C5 167°; C5-C6-C7-C8 147° | 3.83

## CC(C)[N@]1C[C@H]1C(N)=O

1: C1-C2-N4-C5 -85°; C5-C6-C7-N8 58°; C6-C7-N8-H20 15° | 0.00
2: C1-C2-N4-C5 153°; C5-C6-C7-N8 58°; C6-C7-N8-H20 13° | 3.43
3: C1-C2-N4-C5 -89°; C5-C6-C7-N8 59°; C6-C7-N8-H20 176° | 3.57

## CC(C)[N@]1C[C@@H]1C(N)=O

1: C1-C2-N4-C5 152°; C5-C6-C7-N8 163°; C6-C7-N8-H20 178° | 0.00
2: C1-C2-N4-C5 -111°; C5-C6-C7-N8 50°; C6-C7-N8-H20 3° | 7.23
3: C1-C2-N4-C5 32°; C5-C6-C7-N8 38°; C6-C7-N8-H20 173° | 7.88

## CC(C)[N@]1C[C@@H]1Cc1ccccc1

1: C1-C2-N4-C5 -84°; C5-C6-C7-C8 87°; C6-C7-C8-C9 -92° | 0.00
2: C1-C2-N4-C5 156°; C5-C6-C7-C8 92°; C6-C7-C8-C9 -88° | 0.01
3: C1-C2-N4-C5 165°; C5-C6-C7-C8 -149°; C6-C7-C8-C9 -49° | 0.37
4: C1-C2-N4-C5 -74°; C5-C6-C7-C8 -151°; C6-C7-C8-C9 -58° | 0.42

## CC(C)[N@]1C[C@H]1P(C)C

1: C1-C2-N4-C5 153°; C5-C6-P7-C8 33° | 0.00
2: C1-C2-N4-C5 152°; C5-C6-P7-C8 153° | 0.56
3: C1-C2-N4-C5 152°; C5-C6-P7-C8 -81° | 1.25

## CC(C)[N@]1C[C@H]1c1ccc(N)cc1

1: C1-C2-N4-C5 -85°; C5-C6-C7-C8 51°; C9-C10-N11-H26 27° | 0.00
2: C1-C2-N4-C5 -85°; C5-C6-C7-C8 53°; C9-C10-N11-H26 -28° | 0.03